# Computed heats of reaction (gas phase, 298.15 K, machine-learned potential, ±4 kJ/mol)

reaction,type,reaction enthalpy (kJ/mol)
COC(=O)c1cc(C=O)cc(N(C)C)c1 + ClCl = COC(=O)c1cc(N(C)C)cc(C=O)c1Cl + Cl,chlorination of the aromatic ring,-90
COC(=O)c1cc(C=O)cc(N(C)C)c1 + [H][H] = COC(=O)c1cc(CO)cc(N(C)C)c1,hydrogenation of the C=O bond,-56
COC(=O)c1cc(C=O)cc(N(C)C)c1 + O = COC(=O)c1cc(C(O)O)cc(N(C)C)c1,hydration of the carbonyl group,-12
COC(=O)c1cc(C=O)cc(N(C)C)c1 + C = C=O + COC(=O)c1cc(C)cc(N(C)C)c1,exchange of groups with methane,55
COC(=O)c1cc(C=O)cc(N(C)C)c1 + ClCl = CN(C)c1cc(C=O)cc(C(=O)OCCl)c1 + Cl,chlorination of a saturated carbon,-116
COC(=O)c1cc(C=O)cc(N(C)C)c1 + C#N = COC(=O)c1cc(C(O)C#N)cc(N(C)C)c1,addition of hydrogen cyanide to the carbonyl group,-36
COC(=O)c1cc(C=O)cc(N(C)C)c1 + C = COC=O + Cc1cc(C=O)cc(N(C)C)c1,exchange of groups with methane,42
COC(=O)c1cc(C=O)cc(N(C)C)c1 + CN = CN=Cc1cc(C(=O)OC)cc(N(C)C)c1 + O,imine formation with methylamine,-20